Effects of one substituent (computed, gas phase, 298.15 K, machine-learned potential, ±0.02 eV)

**Bond dissociation enthalpy**

substituent,molecule,product,bond dissociation enthalpy (eV)
tert-butyl,C=CCCNC(=O)C(N)C(C)(C)C,C=CCC[NH] + CC(C)(C)C(N)[C]=O,4.222
H,C=CCCNC(=O)CN,C=CCC[NH] + NC[C]=O,4.257
methyl,C=CCCNC(=O)C(C)N,C=CCC[NH] + CC(N)[C]=O,4.266
ethynyl,C#CC(N)C(=O)NCCC=C,C#CC(N)[C]=O + C=CCC[NH],4.311
cyclopropyl,C=CCCNC(=O)C(N)C1CC1,C=CCC[NH] + NC([C]=O)C1CC1,4.323
chloro,C=CCCNC(=O)C(N)Cl,C=CCC[NH] + NC(Cl)[C]=O,4.363

substituent,molecule,product,bond dissociation enthalpy (eV)
H,CCc1ccc(C(F)(F)F)cc1,C[CH]c1ccc(C(F)(F)F)cc1 + [H],3.788
methylsulfinyl,CS(=O)CCc1ccc(C(F)(F)F)cc1,CS(=O)C[CH]c1ccc(C(F)(F)F)cc1 + [H],3.805
mercapto,FC(F)(F)c1ccc(CCS)cc1,FC(F)(F)c1ccc([CH]CS)cc1 + [H],3.813
difluoromethyl,FC(F)CCc1ccc(C(F)(F)F)cc1,FC(F)C[CH]c1ccc(C(F)(F)F)cc1 + [H],3.851
chloromethyl,FC(F)(F)c1ccc(CCCCl)cc1,FC(F)(F)c1ccc([CH]CCCl)cc1 + [H],3.875
nitro,O=[N+]([O-])CCc1ccc(C(F)(F)F)cc1,O=[N+]([O-])C[CH]c1ccc(C(F)(F)F)cc1 + [H],3.883
hydroxy,OCCc1ccc(C(F)(F)F)cc1,OC[CH]c1ccc(C(F)(F)F)cc1 + [H],3.895

**Deprotonation enthalpy**

substituent,molecule,product,deprotonation enthalpy (eV)
nitro,CCNC(=O)OC[N+](=O)[O-],CCNC(=O)O[CH-][N+](=O)[O-],15.051
formyl,CCNC(=O)OCC=O,CCNC(=O)O[CH-]C=O,15.563
acetyl,CCNC(=O)OCC(C)=O,CCNC(=O)O[CH-]C(C)=O,15.711
carboxy,CCNC(=O)OCC(=O)O,CCNC(=O)O[CH-]C(=O)O,15.844
methylsulfonyl,CCNC(=O)OCS(C)(=O)=O,CCNC(=O)O[CH-]S(C)(=O)=O,15.866
cyano,CCNC(=O)OCC#N,CCNC(=O)O[CH-]C#N,15.976
methoxycarbonyl,CCNC(=O)OCC(=O)OC,CCNC(=O)O[CH-]C(=O)OC,16.026
carbamoyl,CCNC(=O)OCC(N)=O,CCNC(=O)O[CH-]C(N)=O,16.195